## Calculated bond dissociation enthalpies (gas phase, 298.15 K, ±3 kJ/mol)

### C=Cc1nc2ccc(S)cc2[nH]1

bond	radicals formed	bond dissociation enthalpy (kJ/mol)
S-H	C=Cc1nc2ccc([S])cc2[nH]1 + [H]	326.9
C-S	C=Cc1nc2cc[c]cc2[nH]1 + [SH]	367.1
N-H	C=CC1=Nc2ccc(S)cc2[N]1 + [H]	389.4
C-H	C=[C]c1nc2ccc(S)cc2[nH]1 + [H]	446.2
C-H	[CH]=Cc1nc2ccc(S)cc2[nH]1 + [H]	463.4
C-H	C=Cc1nc2c[c]c(S)cc2[nH]1 + [H]	473.6
C-H	C=Cc1nc2ccc(S)[c]c2[nH]1 + [H]	476.0
C-H	C=Cc1nc2[c]cc(S)cc2[nH]1 + [H]	479.1
C-C	[CH]=C + Sc1ccc2n[c][nH]c2c1	511.7

### C=Cc1nc2ccc([N+](=O)[O-])cc2[nH]1

bond	radicals formed	bond dissociation enthalpy (kJ/mol)
C-N	C=Cc1nc2cc[c]cc2[nH]1 + O=[N+][O-]	313.0
N-H	C=CC1=Nc2ccc([N+](=O)[O-])cc2[N]1 + [H]	414.6
C-H	C=[C]c1nc2ccc([N+](=O)[O-])cc2[nH]1 + [H]	448.2
C-H	[CH]=Cc1nc2ccc([N+](=O)[O-])cc2[nH]1 + [H]	463.6
C-H	C=Cc1nc2[c]cc([N+](=O)[O-])cc2[nH]1 + [H]	482.8
C-H	C=Cc1nc2c[c]c([N+](=O)[O-])cc2[nH]1 + [H]	484.2
C-H	C=Cc1nc2ccc([N+](=O)[O-])[c]c2[nH]1 + [H]	486.0
C-C	[CH]=C + O=[N+]([O-])c1ccc2n[c][nH]c2c1	513.6

### CC(=O)Nc1ccc2nc(C(=O)O)[nH]c2c1

bond	radicals formed	bond dissociation enthalpy (kJ/mol)
C-N	C[C]=O + [NH]c1ccc2nc(C(=O)O)[nH]c2c1	346.9
C-C	[CH3] + O=[C]Nc1ccc2nc(C(=O)O)[nH]c2c1	370.5
N-H	CC(=O)[N]c1ccc2nc(C(=O)O)[nH]c2c1 + [H]	402.1
C-H	[CH2]C(=O)Nc1ccc2nc(C(=O)O)[nH]c2c1 + [H]	409.4
N-H	CC(=O)Nc1ccc2c(c1)[N]C(C(=O)O)=N2 + [H]	427.7
C-N	CC([NH])=O + O=C(O)c1nc2cc[c]cc2[nH]1	463.5
C-C	CC(=O)Nc1ccc2n[c][nH]c2c1 + O=[C]O	466.7
C-O	CC(=O)Nc1ccc2nc([C]=O)[nH]c2c1 + [OH]	471.5
C-H	CC(=O)Nc1[c]cc2nc(C(=O)O)[nH]c2c1 + [H]	474.7
O-H	CC(=O)Nc1ccc2nc(C([O])=O)[nH]c2c1 + [H]	477.0
C-H	CC(=O)Nc1[c]c2[nH]c(C(=O)O)nc2cc1 + [H]	479.0
C-H	CC(=O)Nc1c[c]c2nc(C(=O)O)[nH]c2c1 + [H]	481.2

### CC(=O)Nc1ccc2nc(C(C)(C)C)[nH]c2c1

bond	radicals formed	bond dissociation enthalpy (kJ/mol)
C-C	C[C](C)c1nc2ccc(NC(C)=O)cc2[nH]1 + [CH3]	313.8
C-N	C[C]=O + CC(C)(C)c1nc2ccc([NH])cc2[nH]1	341.5
C-C	[CH3] + CC(C)(C)c1nc2ccc(N[C]=O)cc2[nH]1	367.2
N-H	CC(=O)[N]c1ccc2nc(C(C)(C)C)[nH]c2c1 + [H]	392.0
N-H	CC(=O)Nc1ccc2c(c1)[N]C(C(C)(C)C)=N2 + [H]	397.1
C-H	[CH2]C(=O)Nc1ccc2nc(C(C)(C)C)[nH]c2c1 + [H]	408.4
C-H	[CH2]C(C)(C)c1nc2ccc(NC(C)=O)cc2[nH]1 + [H]	425.8
C-C	CC(=O)Nc1ccc2n[c][nH]c2c1 + C[C](C)C	444.6
C-N	CC([NH])=O + CC(C)(C)c1nc2cc[c]cc2[nH]1	462.1
C-H	CC(=O)Nc1[c]cc2nc(C(C)(C)C)[nH]c2c1 + [H]	473.8
C-H	CC(=O)Nc1[c]c2[nH]c(C(C)(C)C)nc2cc1 + [H]	476.5
C-H	CC(=O)Nc1c[c]c2nc(C(C)(C)C)[nH]c2c1 + [H]	478.8